**Calculated enthalpies of isomers (gas phase, 298.15 K, machine-learned potential, ±0.8 kcal/mol)**

C15H22N6S:

isomer: ΔH relative to the lowest isomer listed (kcal/mol)
CC(C)[C@@]1(N(C)Cc2cnc3cnnnc3c2)SCC[C@@H]1N: 53.7
C[C@@]1(S)CC[C@@H](C#N)CC[C@H]1/C=N/c1nc(N)cc(CN)n1: 0.0

C11H13NO2:

COC(=O)/C=N/Cc1ccc(C)cc1: 0.0
CC(=O)C/C=N/COc1ccccc1: 8.7
COc1ccc(C/N=C/[C@@H]2CO2)cc1: 42.0